Geometry, calculated (gas phase, Å, at the energy minimum)

23
C7H15N
H -1.7443 0.4602 1.1061
H -3.1476 -1.6013 1.7782
H -2.5943 0.4835 -0.4299
N 2.9500 -0.3117 -0.3511
H 2.1049 -0.7242 0.0246
H 0.3466 1.5893 1.0367
C -1.7123 0.0848 0.0805
H -3.1370 -3.0253 0.7403
H -3.9613 -1.5584 0.2176
H -0.9355 -1.8451 0.6109
H 1.8267 2.8621 -0.5676
C 2.9653 1.1202 -0.0668
C -1.8047 -1.4397 0.0883
H 1.6959 1.5463 -1.7383
H -1.7463 -1.8069 -0.9389
C -3.0843 -1.9377 0.7429
H 3.7300 -0.7735 0.0962
H 3.8609 1.5460 -0.5192
H -0.3424 0.3019 -1.6381
H 2.9995 1.3533 1.0054
C -0.4735 0.5807 -0.5956
C 0.4721 1.3162 -0.0088
C 1.7313 1.7791 -0.6733

Structure: CCC/C=C/CCN